Computed geometry and vibrations of C=C[C@@H]1[C@@H](C(=O)N[C@H]2C[C@H]3CCNC[C@H]32)NC[C@@]2(OC)SCC[C@@H]12, C18H29N3O2S (isolated molecules, Å, at the energy minimum)

53
C=C[C@@H]1[C@@H](C(=O)N[C@H]2C[C@H]3CCNC[C@H]32)NC[C@@]2(OC)SCC[C@@H]12 C18H29N3O2S
C 0.321 -3.047 2.170
H 2.902 -1.515 3.611
H 0.085 -3.862 2.870
C -0.635 3.710 -2.332
C 2.919 -3.562 2.900
H 3.154 -4.522 0.991
C -1.325 2.443 -1.842
H 0.331 3.823 -1.834
H 0.553 1.510 -1.325
H 2.555 -4.488 3.349
C -1.151 2.039 0.629
H -0.627 -2.665 1.785
N 1.035 -1.941 2.802
C 1.516 -2.528 -0.063
H 3.014 -1.479 1.138
C -1.538 4.866 -1.944
H 0.412 -1.425 3.407
H -2.161 2.212 -2.508
H 0.682 -0.738 0.675
H 0.725 -4.505 0.641
C -1.038 0.129 -0.931
O -0.500 -1.965 -1.954
C -0.258 -1.177 -1.052
H 1.282 0.506 -4.767
H -0.913 0.308 -3.736
C 2.219 -2.364 3.561
H -0.457 3.669 -3.407
H -1.539 2.268 1.622
H -2.030 -0.079 -1.343
H 3.758 -2.435 -0.163
H 1.967 -2.635 4.592
C 2.927 -2.384 0.539
H -2.441 4.892 -2.552
H 1.953 1.266 -3.221
H 1.521 -2.978 -1.053
C 1.110 0.849 -3.757
H -5.064 1.982 0.362
H -3.691 1.725 1.452
S -1.966 4.536 -0.213
O -3.279 2.177 -0.544
H -1.047 5.835 -1.996
H 3.988 -3.513 3.112
N -1.110 0.589 0.465
C 1.159 -3.582 1.026
H -4.114 3.373 0.926
N 0.725 -1.334 -0.139
C -0.391 1.222 -1.798
C -1.972 2.717 -0.466
C -0.088 0.749 -3.187
C 2.665 -3.641 1.405
C -4.067 2.326 0.620
H -1.935 0.187 0.888
H -0.144 2.453 0.590

Harmonic vibrations (cm^-1): 13, 28, 31, 41, 50, 68, 84, 103, 125, 133, 143, 164, 187, 196, 214, 229, 244, 258, 274, 298, 310, 322, 337, 370, 379, 402, 420, 442, 443, 465, 470, 496, 520, 543, 570, 588, 616, 676, 684, 708, 712, 720, 770, 776, 783, 805, 812, 839, 869, 876, 889, 898, 910, 927, 932, 944, 961, 965, 983, 996, 1005, 1009, 1012, 1021, 1051, 1058, 1066, 1084, 1092, 1097, 1110, 1126, 1127, 1144, 1156, 1165, 1167, 1179, 1188, 1195, 1203, 1205, 1210, 1232, 1236, 1255, 1258, 1260, 1273, 1277, 1290, 1294, 1299, 1303, 1314, 1325, 1326, 1332, 1336, 1356, 1359, 1364, 1367, 1383, 1386, 1387, 1396, 1423, 1463, 1470, 1481, 1484, 1485, 1487, 1494, 1496, 1497, 1505, 1515, 1516, 1531, 1547, 1692, 1733, 2951, 2985, 3007, 3018, 3034, 3035, 3037, 3046, 3051, 3060, 3063, 3064, 3068, 3071, 3073, 3081, 3084, 3101, 3104, 3113, 3129, 3131, 3140, 3144, 3158, 3234, 3538, 3548, 3564
Zero-point energy: 1218.6 kJ/mol
Entropy at 298.15 K (vibrations below 60 cm^-1 counted as 60): 666.2 J/(mol K)
Rotational constants (GHz): 0.419, 0.119, 0.107